Enthalpies of isomers of C11H18OSi, calculated (gas phase, 298.15 K, ±0.01 eV)

| isomer | enthalpy above the lowest of these (eV) |
| --- | --- |
| CC(=O)/C=C/C=C/C=C/[Si](C)(C)C | 0.000 |
| CC(=O)/C=C/C=C\C=C\[Si](C)(C)C | 0.065 |
| CC(=O)/C=C/C=C/C=C\[Si](C)(C)C | 0.068 |
| CC(=O)/C=C/C=C\C=C/[Si](C)(C)C | 0.150 |